Computed isomers of C13H11F3 (gas phase, 298.15 K, ±3 kJ/mol)

isomer	relative enthalpy (kJ/mol)
FC(F)(F)[C@H]1C=C[C@@H](c2ccccc2)C=C1	0.0
FC(F)(F)c1ccc(C2C=CCC=C2)cc1	8.7